Bond strengths, computed (isolated molecules, 298.15 K, some bonds left out, from a machine-learned potential, ±0.02 eV)

CC(F)N=O

| bond | radicals formed | bond dissociation enthalpy (eV) |
| --- | --- | --- |
| C-H | [CH2]C(F)N=O + [H] | 4.390 |
| C-F | C[CH]N=O + [F] | 3.610 |
| C-H | C[C](F)N=O + [H] | 3.074 |
| C-C | [CH3] + O=N[CH]F | 2.843 |
| C-N | C[CH]F + [N]=O | 1.751 |

CC(N=O)C(C)(C)C

| bond | radicals formed | bond dissociation enthalpy (eV) |
| --- | --- | --- |
| C-H | [CH2]C(C)(C)C(C)N=O + [H] | 4.419 |
| C-H | C[C](N=O)C(C)(C)C + [H] | 2.911 |
| C-C | [CH3] + CC(C)(C)[CH]N=O | 2.570 |
| C-C | C[CH]N=O + C[C](C)C | 2.393 |
| C-N | C[CH]C(C)(C)C + [N]=O | 1.737 |

CC(N=O)C(F)(F)F

| bond | radicals formed | bond dissociation enthalpy (eV) |
| --- | --- | --- |
| C-F | CC(N=O)[C](F)F + [F] | 5.393 |
| C-H | C[C](N=O)C(F)(F)F + [H] | 3.030 |
| C-C | C[CH]N=O + F[C](F)F | 2.833 |
| C-C | [CH3] + O=N[CH]C(F)(F)F | 2.763 |
| C-N | C[CH]C(F)(F)F + [N]=O | 1.585 |

CC(N=O)C(F)F

| bond | radicals formed | bond dissociation enthalpy (eV) |
| --- | --- | --- |
| C-F | CC([CH]F)N=O + [F] | 5.088 |
| C-H | CC(N=O)[C](F)F + [H] | 4.337 |
| C-H | C[C](N=O)C(F)F + [H] | 2.959 |
| C-C | [CH3] + O=N[CH]C(F)F | 2.694 |
| C-C | C[CH]N=O + F[CH]F | 2.685 |
| C-N | C[CH]C(F)F + [N]=O | 1.656 |

CC(N=O)C(N)=O

| bond | radicals formed | bond dissociation enthalpy (eV) |
| --- | --- | --- |
| N-H | CC(N=O)C([NH])=O + [H] | 4.980 |
| C-N | CC([C]=O)N=O + [NH2] | 4.261 |
| C-H | C[C](N=O)C(N)=O + [H] | 2.834 |
| C-C | [CH3] + NC(=O)[CH]N=O | 2.581 |
| C-C | C[CH]N=O + N[C]=O | 2.404 |
| C-N | C[CH]C(N)=O + [N]=O | 1.446 |

CC(N=O)C1CCC1

| bond | radicals formed | bond dissociation enthalpy (eV) |
| --- | --- | --- |
| C-H | CC(N=O)C1[CH]CC1 + [H] | 4.347 |
| C-H | CC(N=O)C1C[CH]C1 + [H] | 4.342 |
| C-H | C[C](N=O)C1CCC1 + [H] | 2.963 |
| C-C | C[CH]N=O + [CH]1CCC1 | 2.628 |
| C-C | [CH3] + O=N[CH]C1CCC1 | 2.622 |
| C-N | C[CH]C1CCC1 + [N]=O | 1.745 |